Conformers, computed (gas phase, atoms numbered as in the SMILES, hydrogens last, ±0.1 kcal/mol)

COCCOCOCC(F)F

conformer,shape,ΔE (kcal/mol)
1,C1-O2-C3-C4 176°; O2-C3-C4-O5 -71°; C3-C4-O5-C6 172°; C4-O5-C6-O7 68°; O5-C6-O7-C8 65°,0.00
2,C1-O2-C3-C4 166°; O2-C3-C4-O5 -82°; C3-C4-O5-C6 59°; C4-O5-C6-O7 -86°; O5-C6-O7-C8 -67°,0.03
3,C1-O2-C3-C4 -178°; O2-C3-C4-O5 -175°; C3-C4-O5-C6 -77°; C4-O5-C6-O7 85°; O5-C6-O7-C8 74°,0.57
4,C1-O2-C3-C4 -177°; O2-C3-C4-O5 -55°; C3-C4-O5-C6 -50°; C4-O5-C6-O7 -63°; O5-C6-O7-C8 -73°,0.93
5,C1-O2-C3-C4 176°; O2-C3-C4-O5 -69°; C3-C4-O5-C6 96°; C4-O5-C6-O7 73°; O5-C6-O7-C8 64°,1.01

COCCOCOC[C@@H]1CO1

conformer,shape,ΔE (kcal/mol)
1,C1-O2-C3-C4 179°; O2-C3-C4-O5 61°; C3-C4-O5-C6 83°; C4-O5-C6-O7 -72°; O5-C6-O7-C8 -62°,0.00
2,C1-O2-C3-C4 -178°; O2-C3-C4-O5 72°; C3-C4-O5-C6 -177°; C4-O5-C6-O7 68°; O5-C6-O7-C8 68°,0.11
3,C1-O2-C3-C4 178°; O2-C3-C4-O5 -70°; C3-C4-O5-C6 95°; C4-O5-C6-O7 70°; O5-C6-O7-C8 70°,0.69
4,C1-O2-C3-C4 -87°; O2-C3-C4-O5 72°; C3-C4-O5-C6 -178°; C4-O5-C6-O7 -66°; O5-C6-O7-C8 -69°,1.34
5,C1-O2-C3-C4 82°; O2-C3-C4-O5 180°; C3-C4-O5-C6 180°; C4-O5-C6-O7 67°; O5-C6-O7-C8 72°,2.13